Computed tautomeric equilibria (gas phase, 298.15 K, from a machine-learned potential, ±2 kJ/mol)

{"tautomer_a": "CN(C)N1CCC(=C(O)O)CC1", "tautomer_b": "CN(C)N1CCC(C(=O)O)CC1", "delta_h_a_to_b_kj_per_mol": -129, "delta_g_a_to_b_kj_per_mol": -126}